Conformers (computed, isolated molecules, atoms numbered as in the SMILES, hydrogens last, ±0.4 kJ/mol):

**C=C(C)[C@H]1N[C@H]1C(C)C**

conformer	shape	energy above the lowest (kJ/mol)
1	C1-C2-C4-N5 7°; N5-C6-C7-C8 161°	0.00
2	C1-C2-C4-N5 -168°; N5-C6-C7-C8 -77°	6.15
3	C1-C2-C4-N5 22°; N5-C6-C7-C8 166°	15.24
4	C1-C2-C4-N5 -143°; N5-C6-C7-C8 170°	18.49

**C=C(C)[C@H]1N[C@@H]1C(C)C**

conformer	shape	energy above the lowest (kJ/mol)
1	C1-C2-C4-N5 14°; N5-C6-C7-C8 80°	0.00
2	C1-C2-C4-N5 -101°; N5-C6-C7-C8 77°	3.38
3	C1-C2-C4-N5 11°; N5-C6-C7-C8 -47°	4.28
4	C1-C2-C4-N5 -110°; N5-C6-C7-C8 -162°	5.91
5	C1-C2-C4-N5 -99°; N5-C6-C7-C8 -166°	7.46

**C=C(C)[C@H]1N[C@H]1[C@H]1CO1**

conformer	shape	energy above the lowest (kJ/mol)
1	C1-C2-C4-N5 15°; N5-C6-C7-C8 -174°	0.00
2	C1-C2-C4-N5 20°; N5-C6-C7-C8 -162°	5.24
3	C1-C2-C4-N5 -122°; N5-C6-C7-C8 -176°	5.47
4	C1-C2-C4-N5 -120°; N5-C6-C7-C8 -164°	12.74